**Heats of reaction (calculated, gas phase, 298.15 K, machine-learned potential, ±3 kJ/mol)**

{"reaction": "Oc1coc(C(F)(F)F)n1 + ClCl (chlorine) -> Oc1nc(C(F)(F)F)oc1Cl + Cl (hydrogen chloride)", "type": "chlorination of the aromatic ring", "reaction_enthalpy_kj_per_mol": -99}
{"reaction": "Oc1coc(C2CC2)n1 + ClCl (chlorine) -> Oc1coc(C2(Cl)CC2)n1 + Cl (hydrogen chloride)", "type": "chlorination of a saturated carbon", "reaction_enthalpy_kj_per_mol": -105}
{"reaction": "Oc1coc(Cc2ccccc2)n1 + O[N+](=O)[O-] (nitric acid) -> O=[N+]([O-])c1ccccc1Cc1nc(O)co1 + O (water)", "type": "nitration of the aromatic ring with nitric acid", "reaction_enthalpy_kj_per_mol": -119}
{"reaction": "Oc1coc(O)n1 + ClCl (chlorine) -> Oc1nc(O)c(Cl)o1 + Cl (hydrogen chloride)", "type": "chlorination of the aromatic ring", "reaction_enthalpy_kj_per_mol": -100}
{"reaction": "Oc1coc(S)n1 + ClCl (chlorine) -> Oc1nc(S)oc1Cl + Cl (hydrogen chloride)", "type": "chlorination of the aromatic ring", "reaction_enthalpy_kj_per_mol": -101}
{"reaction": "Oc1nc(C(F)(F)F)co1 + O[N+](=O)[O-] (nitric acid) -> O=[N+]([O-])c1oc(O)nc1C(F)(F)F + O (water)", "type": "nitration of the aromatic ring with nitric acid", "reaction_enthalpy_kj_per_mol": -69}